## Calculated bond dissociation enthalpy by substituent (gas phase, 298.15 K, machine-learned potential, ±0.02 eV)

substituent: molecule; product; bond dissociation enthalpy (eV)
acetamido: CC(=O)NCC(O)O; CC(=O)N[CH]C(O)O + [H]; 4.177
2-oxopropyl: CC(=O)CCC(O)O; CC(=O)C[CH]C(O)O + [H]; 4.308
methylsulfinyl: CS(=O)CC(O)O; CS(=O)[CH]C(O)O + [H]; 4.403
propargyl: C#CCCC(O)O; C#CC[CH]C(O)O + [H]; 4.412
trifluoromethyl: OC(O)CC(F)(F)F; OC(O)[CH]C(F)(F)F + [H]; 4.494

methylthio: C#CCNC(=O)C(N)SC; C#CC[N]C(=O)C(N)SC + [H]; 4.724
ethynyl: C#CCNC(=O)C(N)C#C; C#CC[N]C(=O)C(N)C#C + [H]; 4.748
fluoro: C#CCNC(=O)C(N)F; C#CC[N]C(=O)C(N)F + [H]; 4.748
acetyl: C#CCNC(=O)C(N)C(C)=O; C#CC[N]C(=O)C(N)C(C)=O + [H]; 4.832
methylsulfonyl: C#CCNC(=O)C(N)S(C)(=O)=O; C#CC[N]C(=O)C(N)S(C)(=O)=O + [H]; 4.884